Proton affinities (computed, gas phase, 298.15 K, from a machine-learned potential, ±0.5 kcal/mol):

**CCc1cc(Br)n[nH]1**

ion formed: atom, proton affinity (kcal/mol)
CCc1cc(Br)[nH+][nH]1: N, 215.2

**CCc1cc(C#N)n[nH]1**

CCc1cc(C#N)[nH+][nH]1: N, 204.8
CCc1cc(C#[NH+])n[nH]1: N, 196.3

**CCc1cc(C(=O)OC)[nH]n1**

CCc1cc(C(=O)OC)[nH][nH+]1: N, 217.4
CCc1cc(C(=[OH+])OC)[nH]n1: O, 198.0
CCc1cc(C(=O)[OH+]C)[nH]n1: O, 174.6

**CCc1cc(C(C)(C)C)n[nH]1**

CCc1cc(C(C)(C)C)[nH+][nH]1: N, 227.0

**CCc1cc(C(F)(F)F)[nH]n1**

CCc1cc(C(F)(F)F)[nH][nH+]1: N, 210.6

**CCc1cc(C(F)(F)F)n[nH]1**

CCc1cc(C(F)(F)F)[nH+][nH]1: N, 208.9

**CCc1cc(C=O)n[nH]1**

CCc1cc(C=O)[nH+][nH]1: N, 212.6
CCc1cc(C=[OH+])n[nH]1: O, 205.0